Distorted molecules, calculated positions (pm), relaxed positions (pm), forces (nN, ±0.014) and work on the way back, half of force times distance (zJ). Atoms in the order of the SMILES, hydrogens last

c1csc([SiH2]OC[C@@H]2CO2)c1

atom,x (pm),y (pm),z (pm),x0 (pm),y0 (pm),z0 (pm),Fx (nN),Fy (nN),Fz (nN),work (zJ)
C1,-25.4,92.2,-288.6,-25.4,92.2,-288.6,0.035,-0.027,0.022,0
C2,-153.4,140.6,-286.6,-153.4,140.6,-286.6,-0.055,0.041,-0.027,0
S3,-247.1,64.5,-166.0,-247.1,64.5,-166.0,0.017,-0.026,0.014,0
C4,-116.4,-34.9,-114.4,-116.4,-34.9,-114.4,-0.032,0.024,-0.012,0
Si5,-129.0,-153.8,26.5,-129.0,-153.8,26.5,0.016,0.042,0.064,0
O6,-115.8,-77.1,171.3,-115.8,-77.1,171.3,-0.305,0.064,-0.148,0
C7,-18.9,22.2,198.7,-18.9,22.2,198.7,1.349,-1.879,1.574,0
C8,119.7,-45.5,220.6,118.1,-36.5,211.3,-1.399,11.817,-11.954,110
C9,234.9,37.5,164.1,234.9,37.5,164.1,-1.345,-2.304,1.223,0
O10,181.1,-70.3,87.1,181.1,-70.3,87.1,-0.037,-0.332,1.998,0
C11,-4.5,-7.7,-190.1,-4.5,-7.7,-190.1,0.036,0.012,-0.003,0
H12,50.2,126.5,-357.5,50.2,126.5,-357.5,0.001,0.002,-0.008,0
H13,-196.8,216.0,-350.1,-196.8,216.0,-350.1,0.006,-0.008,0.006,0
H14,-262.0,-216.6,30.0,-262.0,-216.6,30.0,0.004,-0.001,0.000,0
H15,-23.5,-255.0,8.2,-23.5,-255.0,8.2,-0.002,-0.012,-0.001,0
H16,-18.0,97.6,119.5,-18.0,97.6,119.5,0.638,-0.307,0.066,0
H17,-47.3,70.1,292.4,-47.3,70.1,292.4,-0.231,0.113,-0.005,0
H18,131.4,-111.4,288.6,131.4,-111.4,288.6,1.464,-7.298,7.137,0
H19,331.8,18.0,208.2,331.8,18.0,208.2,0.227,0.053,-0.300,0
H20,220.9,135.7,120.7,220.9,135.7,120.7,-0.385,0.024,0.360,0
H21,89.8,-57.6,-173.4,89.8,-57.6,-173.4,-0.005,-0.001,-0.003,0

Sum of the work: 110 zJ. Energy above the relaxed shape: 102 zJ

CC#CCC(=O)N(C)C

atom,x (pm),y (pm),z (pm),x0 (pm),y0 (pm),z0 (pm),Fx (nN),Fy (nN),Fz (nN),work (zJ)
C1,-69.0,51.1,-356.7,-65.5,43.6,-349.6,2.560,-8.043,-0.589,33
C2,-103.2,4.7,-221.5,-98.2,4.7,-212.8,1.543,2.828,-6.072,-23
C3,-109.2,-19.5,-106.9,-126.3,-27.2,-99.9,-3.624,-3.321,10.293,80
C4,-156.8,-59.4,42.6,-157.7,-63.0,38.2,-3.512,7.456,-9.101,8
C5,-84.2,28.6,133.3,-78.7,19.7,139.6,5.612,-7.650,-2.606,41
O6,-145.7,90.8,210.6,-136.6,100.6,210.4,-0.044,4.830,4.230,23
N7,62.7,-15.6,135.8,55.1,-2.7,148.0,-12.028,17.691,16.941,263
C8,136.4,-83.7,62.4,130.7,-87.3,58.2,-0.294,-6.936,-15.917,47
C9,139.4,92.3,238.9,134.4,81.8,235.0,3.400,-12.036,-3.101,61
H10,-142.9,-0.3,-424.5,-139.9,5.3,-419.3,1.264,1.917,0.331,8
H11,-56.3,153.8,-364.2,-62.8,151.9,-359.1,-0.247,2.749,-0.543,-3
H12,37.5,-3.5,-380.4,31.7,4.5,-378.9,-3.918,2.383,0.494,21
H13,-270.6,-53.3,46.4,-262.4,-42.4,59.5,2.687,0.728,0.197,16
H14,-133.9,-153.1,57.4,-140.7,-169.6,54.4,2.174,-8.016,1.191,57
H15,196.0,-149.3,108.9,205.0,-142.5,115.6,3.768,-4.176,3.050,13
H16,195.4,-28.8,-14.5,182.2,-28.1,-17.9,-0.171,-0.426,0.012,1
H17,46.1,-147.3,3.9,66.5,-158.5,7.6,5.221,1.190,0.887,48
H18,220.2,1.0,294.1,205.2,20.5,290.5,-3.563,5.558,-2.186,85
H19,185.2,155.6,168.1,190.1,155.6,176.9,1.423,1.599,-0.139,3
H20,65.4,128.1,299.6,68.0,133.2,303.6,-2.249,1.676,2.628,7

Sum of the work: 789 zJ. Energy above the relaxed shape: 840 zJ

O/N=C\C1CC1

atom,x (pm),y (pm),z (pm),x0 (pm),y0 (pm),z0 (pm),Fx (nN),Fy (nN),Fz (nN),work (zJ)
O1,28.8,238.0,-103.2,28.7,237.7,-107.9,-0.501,-0.481,-3.466,8
N2,-16.3,120.9,-183.3,-23.1,128.8,-180.6,-0.103,5.216,-1.701,19
C3,-33.2,21.9,-111.0,-28.3,23.4,-108.7,2.571,-0.182,5.588,13
C4,15.4,14.0,31.9,11.8,7.8,31.6,-3.394,-5.864,-1.526,25
C5,-64.0,-92.5,119.6,-67.3,-89.0,116.4,-2.807,-0.228,-5.520,13
C6,67.4,-125.5,67.4,70.8,-125.1,72.9,3.352,5.287,8.714,31
H7,26.1,304.8,-176.7,27.0,307.7,-173.3,0.231,-1.413,1.977,1
H8,-70.4,-63.8,-158.6,-67.6,-63.0,-161.2,-0.671,-1.847,-0.831,-1
H9,53.5,94.7,84.3,50.0,96.2,79.8,0.918,2.205,0.659,-1
H10,-85.5,-65.8,217.2,-83.2,-61.8,219.6,0.073,0.432,2.815,4
H11,-151.1,-142.0,66.2,-150.0,-139.9,69.3,1.735,1.347,1.210,4
H12,148.6,-128.2,150.3,150.1,-122.7,145.9,-1.963,0.346,-2.668,5
H13,83.6,-195.7,0.3,81.3,-200.2,-3.9,0.561,-4.817,-5.251,21

Sum of the work: 142 zJ. Energy above the relaxed shape: 143 zJ

N#C[C@@H]1CCC[C@H](P(=O)(O)O)C1

atom,x (pm),y (pm),z (pm),x0 (pm),y0 (pm),z0 (pm),Fx (nN),Fy (nN),Fz (nN),work (zJ)
N1,-164.4,138.2,372.2,-164.0,141.1,368.4,-0.626,0.365,0.868,-1
C2,-92.5,107.2,287.8,-92.0,107.2,284.4,1.283,-0.895,-2.202,4
C3,-2.7,65.4,175.3,-2.5,65.6,176.1,0.009,0.805,1.709,1
C4,55.0,187.2,103.9,56.7,187.6,104.8,0.907,0.098,-0.194,1
C5,147.5,141.1,-9.8,149.1,143.0,-7.7,1.979,-0.146,2.644,4
C6,78.7,50.3,-105.2,76.6,52.8,-106.8,-3.284,1.331,-0.960,6
C7,16.8,-70.2,-33.0,15.7,-68.7,-35.8,-1.324,2.813,-2.530,6
P8,-71.1,-170.2,-150.6,-73.7,-170.4,-153.2,-3.344,1.380,-4.521,10
O9,-186.2,-109.5,-227.5,-186.1,-108.4,-223.2,3.135,-1.284,2.529,5
O10,-108.8,-295.7,-65.7,-111.0,-296.8,-64.5,-1.215,-1.600,0.826,3
O11,41.3,-224.3,-251.3,40.1,-223.3,-251.4,0.226,0.189,0.671,0
C12,-73.8,-21.5,75.2,-77.3,-25.2,77.9,-2.959,-4.178,2.968,17
H13,77.8,6.7,222.2,78.9,8.6,221.7,-0.108,0.365,-0.261,0
H14,-26.8,246.1,61.6,-25.3,247.4,64.2,-0.011,0.002,0.164,0
H15,110.6,250.1,173.8,109.8,250.1,176.5,-0.234,-0.041,-0.118,0
H16,237.2,88.8,34.7,234.3,89.3,34.7,-1.350,0.512,-0.406,2
H17,190.6,227.4,-58.0,189.0,230.3,-59.3,-0.095,0.520,-0.598,1
H18,146.2,17.4,-179.5,145.1,19.7,-184.8,1.035,-0.531,-1.506,3
H19,-5.4,109.6,-155.6,-3.6,108.8,-155.5,1.640,-1.401,0.746,2
H20,95.0,-127.3,3.5,96.1,-130.9,5.0,2.523,-2.178,1.610,7
H21,-191.9,-339.7,-91.8,-192.0,-338.8,-95.2,1.091,0.741,0.117,0
H22,19.8,-206.4,-343.3,15.5,-206.4,-342.9,-0.243,0.132,0.211,1
H23,-118.8,-114.4,129.4,-116.8,-112.1,130.4,1.211,2.440,-1.170,3
H24,-160.9,29.0,36.3,-162.4,29.4,36.4,-0.250,0.566,-0.597,0

Sum of the work: 75 zJ. Energy above the relaxed shape: 76 zJ

CC(=O)CSSCBr

atom,x (pm),y (pm),z (pm),x0 (pm),y0 (pm),z0 (pm),Fx (nN),Fy (nN),Fz (nN),work (zJ)
C1,154.6,-60.7,-99.6,161.1,-64.6,-101.2,5.869,-4.178,-1.492,28
C2,119.2,45.7,-10.5,113.6,39.9,-3.9,-3.144,-1.407,8.761,42
O3,132.1,34.8,116.2,136.6,33.9,114.9,0.629,0.780,-5.496,5
C4,27.5,149.0,-59.6,31.1,153.3,-60.3,2.573,5.876,-0.635,17
S5,-138.2,99.8,-91.4,-138.2,96.0,-95.9,-0.679,-1.058,-2.421,7
S6,-223.8,78.7,83.9,-223.6,80.4,87.2,-0.508,-0.348,2.162,3
C7,-168.7,-80.5,150.8,-174.6,-81.6,147.2,-4.981,-0.331,-3.200,21
Br8,-225.6,-235.8,32.2,-231.1,-229.9,35.6,0.585,1.111,0.823,3
H9,201.4,-147.8,-40.4,204.9,-148.0,-47.5,-1.461,2.111,-1.286,2
H10,241.4,-25.7,-164.7,235.9,-20.3,-167.1,-1.778,-0.519,0.673,3
H11,76.8,-100.6,-164.6,78.3,-98.8,-163.3,-0.244,0.671,0.220,1
H12,24.1,237.0,14.2,27.7,236.3,9.7,0.377,-1.997,-1.785,5
H13,71.0,184.7,-159.2,69.3,186.0,-157.1,-1.447,-0.248,1.674,3
H14,-67.0,-86.1,154.7,-67.2,-89.6,158.4,3.988,-0.417,0.847,2
H15,-227.6,-96.6,238.4,-224.0,-93.3,243.3,0.220,-0.046,1.150,3

Sum of the work: 145 zJ. Energy above the relaxed shape: 146 zJ

Oc1cnco1

atom,x (pm),y (pm),z (pm),x0 (pm),y0 (pm),z0 (pm),Fx (nN),Fy (nN),Fz (nN),work (zJ)
O1,176.1,61.0,-85.1,166.8,68.6,-91.4,-7.073,-3.469,-0.518,21
C2,35.4,22.7,-38.0,53.4,21.0,-39.0,13.453,2.619,-4.867,121
C3,-34.7,-54.3,-116.2,-55.2,-37.6,-93.4,-1.206,4.604,17.783,254
N4,-137.3,-64.2,25.5,-144.4,-66.8,10.0,-16.237,-12.440,-24.470,263
C5,-74.8,-29.2,110.6,-85.9,-25.6,116.5,-22.173,-11.327,22.927,170
O6,17.1,25.7,120.4,37.2,30.4,95.3,38.755,21.205,-6.511,521
H7,218.6,116.9,-26.4,223.2,99.5,-20.0,1.458,2.767,3.201,-10
H8,-62.8,-71.9,-205.6,-75.4,-60.4,-196.2,-3.057,-2.102,-9.148,-36
H9,-98.1,-36.2,216.3,-120.0,-29.1,218.2,-3.920,-1.860,1.604,38

Sum of the work: 1342 zJ. Energy above the relaxed shape: 1379 zJ